Molecules in contact (computed, isolated molecules, best geometry found, against the relaxed molecules far apart, ±0.4 kJ/mol)

| pair | binding energy (kJ/mol) |
| --- | --- |
| Clc1ccccc1 with [H][H] | 4 |
| COCC1CC1 with CO | 27 |
| [SiH3]BCCCl with Cl | 15 |
| CC(C)=O with NC=O | 37 |
| F[C@@H]1CCN=N1 with CSC | 24 |
| NC(=S)CS with C1CO1 | 39 |